**Vibrations (calculated, isolated molecules, harmonic)**

CS[C@@H]1C=C[C@H](N(C)C)C=C1, C9H15NS

Harmonic vibrations (cm^-1): 65, 77, 102, 130, 165, 210, 243, 245, 258, 262, 307, 355, 395, 419, 492, 550, 567, 579, 696, 738, 743, 813, 885, 920, 922, 974, 983, 991, 999, 1009, 1024, 1066, 1075, 1115, 1122, 1178, 1190, 1205, 1215, 1226, 1305, 1332, 1353, 1354, 1372, 1404, 1438, 1443, 1469, 1470, 1485, 1492, 1502, 1511, 1524, 1676, 1721, 2952, 2956, 2994, 3028, 3045, 3071, 3080, 3118, 3130, 3136, 3146, 3156, 3162, 3177, 3182
Zero-point energy: 6.118 eV
Entropy at 298.15 K (vibrations below 60 cm^-1 counted as 60): 449.0 J/(mol K)
Rotational constants (GHz): 1.881, 0.598, 0.560

CS[C@@H]1C=C[C@@H](N(C)C)C=C1, C9H15NS

Harmonic vibrations (cm^-1): 35, 76, 97, 121, 141, 172, 246, 252, 255, 284, 320, 366, 408, 439, 474, 502, 576, 618, 686, 737, 753, 813, 883, 906, 927, 968, 983, 992, 998, 1003, 1022, 1068, 1075, 1120, 1122, 1177, 1190, 1206, 1210, 1225, 1306, 1338, 1351, 1358, 1370, 1406, 1438, 1443, 1469, 1469, 1489, 1494, 1502, 1509, 1524, 1676, 1719, 2953, 2963, 2990, 3044, 3046, 3070, 3079, 3117, 3128, 3133, 3146, 3157, 3165, 3178, 3185
Zero-point energy: 6.116 eV
Entropy at 298.15 K (vibrations below 60 cm^-1 counted as 60): 452.2 J/(mol K)
Rotational constants (GHz): 2.242, 0.531, 0.515

C#CCCCCC, C7H12

Harmonic vibrations (cm^-1): 68, 74, 131, 175, 205, 249, 335, 360, 396, 554, 641, 648, 739, 785, 854, 872, 930, 969, 1024, 1067, 1095, 1137, 1142, 1236, 1254, 1306, 1320, 1339, 1367, 1378, 1416, 1418, 1484, 1491, 1496, 1507, 1508, 1518, 2174, 3014, 3025, 3033, 3035, 3041, 3051, 3067, 3082, 3090, 3108, 3114, 3466
Zero-point energy: 4.636 eV
Entropy at 298.15 K (vibrations below 60 cm^-1 counted as 60): 383.6 J/(mol K)
Rotational constants (GHz): 5.333, 1.129, 0.990

CC(=O)N[C@](O)(c1nnc[nH]1)[C@H]1CCCc2ccccc21, C15H18N4O2

Harmonic vibrations (cm^-1): 21, 42, 47, 63, 72, 88, 100, 110, 139, 173, 229, 250, 280, 296, 310, 322, 335, 369, 396, 437, 470, 484, 514, 526, 546, 564, 579, 592, 616, 634, 640, 677, 682, 734, 753, 763, 777, 807, 841, 850, 870, 889, 908, 931, 960, 968, 970, 1000, 1002, 1016, 1026, 1046, 1058, 1063, 1065, 1098, 1111, 1113, 1118, 1139, 1161, 1176, 1189, 1208, 1225, 1230, 1238, 1270, 1278, 1291, 1323, 1330, 1354, 1364, 1377, 1380, 1404, 1406, 1430, 1469, 1481, 1484, 1491, 1495, 1498, 1507, 1528, 1535, 1549, 1609, 1624, 1650, 1707, 3012, 3037, 3044, 3060, 3061, 3083, 3088, 3097, 3144, 3156, 3169, 3185, 3199, 3210, 3281, 3597, 3627, 3631
Zero-point energy: 8.767 eV
Entropy at 298.15 K (vibrations below 60 cm^-1 counted as 60): 577.1 J/(mol K)
Rotational constants (GHz): 0.476, 0.273, 0.244